# Computed bond strengths (gas phase, 298.15 K, ±0.5 kcal/mol)

## C=CCOC=CCOC

bond  radicals formed                        bond dissociation enthalpy (kcal/mol)
C-C   vinyl radical, [CH]=C + [CH2]OC=CCOC   98.6
C-O   allyl radical, [CH2]C=C + COCC=C[O]    48.9
C-O   C=CC[O] + [CH]=CCOC                    101.2
C-C   [CH]=COCC=C + [CH2]OC                  98.3
C-O   [CH2]C=COCC=C + methoxy radical, C[O]  69.8
C-O   C=CCOC=CC[O] + methyl radical, [CH3]   84.0
C-H   [CH]=CCOC=CCOC + hydrogen atom, [H]    112.0
C-H   C=[C]COC=CCOC + hydrogen atom, [H]     109.6
C-H   C=C[CH]OC=CCOC + hydrogen atom, [H]    82.5
C-H   C=CCO[C]=CCOC + hydrogen atom, [H]     110.0
C-H   C=CCOC=[C]COC + hydrogen atom, [H]     110.7
C-H   C=CCOC=C[CH]OC + hydrogen atom, [H]    82.5
C-H   [CH2]OCC=COCC=C + hydrogen atom, [H]   96.0

## NN1CCOC(CO)C1

bond  radicals formed                            bond dissociation enthalpy (kcal/mol)
N-N   amino radical, [NH2] + OCC1C[N]CCO1        63.8
C-C   NN1C[CH]OCC1 + [CH2]O                      87.0
C-O   [CH2]C1CN(N)CCO1 + hydroxyl radical, [OH]  96.1
N-H   [NH]N1CCOC(CO)C1 + hydrogen atom, [H]      82.6
C-H   NN1[CH]COC(CO)C1 + hydrogen atom, [H]      94.0
C-H   NN1C[CH]OC(CO)C1 + hydrogen atom, [H]      97.8
C-H   NN1CCO[C](CO)C1 + hydrogen atom, [H]       96.6
C-H   NN1CCOC([CH]O)C1 + hydrogen atom, [H]      95.5
O-H   NN1CCOC(C[O])C1 + hydrogen atom, [H]       106.7
C-H   NN1[CH]C(CO)OCC1 + hydrogen atom, [H]      93.6